Bond dissociation enthalpy by substituent (computed, isolated molecules, 298.15 K, ±0.03 eV)

substituent: molecule, product, bond dissociation enthalpy (eV)
silyl: FC(F)(F)c1ccc(CC(=S)OC[SiH3])cc1, FC(F)(F)c1ccc(C[C]=S)cc1 + [O]C[SiH3], 3.883
H: COC(=S)Cc1ccc(C(F)(F)F)cc1, C[O] + FC(F)(F)c1ccc(C[C]=S)cc1, 4.203
oxiranyl: FC(F)(F)c1ccc(CC(=S)OCC2CO2)cc1, FC(F)(F)c1ccc(C[C]=S)cc1 + [O]CC1CO1, 4.208
aminomethyl: NCCOC(=S)Cc1ccc(C(F)(F)F)cc1, NCC[O] + FC(F)(F)c1ccc(C[C]=S)cc1, 4.215
allyl: C=CCCOC(=S)Cc1ccc(C(F)(F)F)cc1, C=CCC[O] + FC(F)(F)c1ccc(C[C]=S)cc1, 4.259